Effects of one substituent, computed (gas phase, 298.15 K, machine-learned potential, ±0.02 eV)

Bond dissociation enthalpy

| substituent | molecule | product | bond dissociation enthalpy (eV) |
| --- | --- | --- | --- |
| dimethylamino | CN(C)CS(=O)(=O)NCC(F)(F)F | CN(C)C[S](=O)=O + [NH]CC(F)(F)F | 2.881 |
| methoxy | COCS(=O)(=O)NCC(F)(F)F | COC[S](=O)=O + [NH]CC(F)(F)F | 3.152 |
| amino | NCS(=O)(=O)NCC(F)(F)F | NC[S](=O)=O + [NH]CC(F)(F)F | 3.171 |
| tert-butyl | CC(C)(C)CS(=O)(=O)NCC(F)(F)F | CC(C)(C)C[S](=O)=O + [NH]CC(F)(F)F | 3.199 |
| isopropyl | CC(C)CS(=O)(=O)NCC(F)(F)F | CC(C)C[S](=O)=O + [NH]CC(F)(F)F | 3.204 |
| acetoxy | CC(=O)OCS(=O)(=O)NCC(F)(F)F | CC(=O)OC[S](=O)=O + [NH]CC(F)(F)F | 3.209 |
| cyclopropyl | O=S(=O)(CC1CC1)NCC(F)(F)F | O=[S](=O)CC1CC1 + [NH]CC(F)(F)F | 3.220 |
| acetamido | CC(=O)NCS(=O)(=O)NCC(F)(F)F | CC(=O)NC[S](=O)=O + [NH]CC(F)(F)F | 3.250 |
| aminomethyl | NCCS(=O)(=O)NCC(F)(F)F | NCC[S](=O)=O + [NH]CC(F)(F)F | 3.254 |
| methylthio | CSCS(=O)(=O)NCC(F)(F)F | CSC[S](=O)=O + [NH]CC(F)(F)F | 3.258 |
| hydroxymethyl | O=S(=O)(CCO)NCC(F)(F)F | O=[S](=O)CCO + [NH]CC(F)(F)F | 3.261 |
| formyl | O=CCS(=O)(=O)NCC(F)(F)F | O=CC[S](=O)=O + [NH]CC(F)(F)F | 3.277 |
| carbamoyl | NC(=O)CS(=O)(=O)NCC(F)(F)F | NC(=O)C[S](=O)=O + [NH]CC(F)(F)F | 3.279 |
| ethynyl | C#CCS(=O)(=O)NCC(F)(F)F | C#CC[S](=O)=O + [NH]CC(F)(F)F | 3.285 |
| benzyl | O=S(=O)(CCc1ccccc1)NCC(F)(F)F | O=[S](=O)CCc1ccccc1 + [NH]CC(F)(F)F | 3.292 |
| mercapto | O=S(=O)(CS)NCC(F)(F)F | O=[S](=O)CS + [NH]CC(F)(F)F | 3.298 |
| trifluoromethyl | O=S(=O)(CC(F)(F)F)NCC(F)(F)F | O=[S](=O)CC(F)(F)F + [NH]CC(F)(F)F | 3.310 |
| bromo | O=S(=O)(CBr)NCC(F)(F)F | O=[S](=O)CBr + [NH]CC(F)(F)F | 3.331 |
| methoxycarbonyl | COC(=O)CS(=O)(=O)NCC(F)(F)F | COC(=O)C[S](=O)=O + [NH]CC(F)(F)F | 3.349 |
| carboxy | O=C(O)CS(=O)(=O)NCC(F)(F)F | O=C(O)C[S](=O)=O + [NH]CC(F)(F)F | 3.357 |

| substituent | molecule | product | bond dissociation enthalpy (eV) |
| --- | --- | --- | --- |
| vinyl | C=CC1CN(OC(C)=O)CCO1 | C=CC1CN(OC(C)=O)C[CH]O1 + [H] | 4.193 |
| mercapto | CC(=O)ON1CCOC(S)C1 | CC(=O)ON1C[CH]OC(S)C1 + [H] | 4.208 |
| dimethylamino | CC(=O)ON1CCOC(N(C)C)C1 | CC(=O)ON1C[CH]OC(N(C)C)C1 + [H] | 4.211 |
| cyclopropyl | CC(=O)ON1CCOC(C2CC2)C1 | CC(=O)ON1C[CH]OC(C2CC2)C1 + [H] | 4.214 |
| amino | CC(=O)ON1CCOC(N)C1 | CC(=O)ON1C[CH]OC(N)C1 + [H] | 4.222 |
| trifluoromethyl | CC(=O)ON1CCOC(C(F)(F)F)C1 | CC(=O)ON1C[CH]OC(C(F)(F)F)C1 + [H] | 4.224 |
| benzyl | CC(=O)ON1CCOC(Cc2ccccc2)C1 | CC(=O)ON1C[CH]OC(Cc2ccccc2)C1 + [H] | 4.226 |
| ethyl | CCC1CN(OC(C)=O)CCO1 | CCC1CN(OC(C)=O)C[CH]O1 + [H] | 4.229 |
| ethynyl | C#CC1CN(OC(C)=O)CCO1 | C#CC1CN(OC(C)=O)C[CH]O1 + [H] | 4.243 |
| methylthio | CSC1CN(OC(C)=O)CCO1 | CSC1CN(OC(C)=O)C[CH]O1 + [H] | 4.243 |
| acetyl | CC(=O)ON1CCOC(C(C)=O)C1 | CC(=O)ON1C[CH]OC(C(C)=O)C1 + [H] | 4.246 |
| methoxycarbonyl | COC(=O)C1CN(OC(C)=O)CCO1 | COC(=O)C1CN(OC(C)=O)C[CH]O1 + [H] | 4.251 |
| acetamido | CC(=O)NC1CN(OC(C)=O)CCO1 | CC(=O)NC1CN(OC(C)=O)C[CH]O1 + [H] | 4.257 |
| methylsulfonyl | CC(=O)ON1CCOC(S(C)(=O)=O)C1 | CC(=O)ON1C[CH]OC(S(C)(=O)=O)C1 + [H] | 4.265 |
| aminomethyl | CC(=O)ON1CCOC(CN)C1 | CC(=O)ON1C[CH]OC(CN)C1 + [H] | 4.275 |
| phenyl | CC(=O)ON1CCOC(c2ccccc2)C1 | CC(=O)ON1C[CH]OC(c2ccccc2)C1 + [H] | 4.277 |
| nitro | CC(=O)ON1CCOC([N+](=O)[O-])C1 | CC(=O)ON1C[CH]OC([N+](=O)[O-])C1 + [H] | 4.283 |
| carboxy | CC(=O)ON1CCOC(C(=O)O)C1 | CC(=O)ON1C[CH]OC(C(=O)O)C1 + [H] | 4.286 |
| bromo | CC(=O)ON1CCOC(Br)C1 | CC(=O)ON1C[CH]OC(Br)C1 + [H] | 4.310 |
| fluoro | CC(=O)ON1CCOC(F)C1 | CC(=O)ON1C[CH]OC(F)C1 + [H] | 4.347 |

Hydrolysis of the C(=O)-O bond with O

| substituent | molecule | product | reaction enthalpy (eV) |
| --- | --- | --- | --- |
| fluoro | CCCOC(=O)NCF | CCCO + O=C(O)NCF | 0.153 |
| aminomethyl | CCCOC(=O)NCCN | CCCO + NCCNC(=O)O | 0.169 |
| methyl | CCCOC(=O)NCC | CCCO + CCNC(=O)O | 0.175 |
| isopropyl | CCCOC(=O)NCC(C)C | CC(C)CNC(=O)O + CCCO | 0.176 |
| carboxy | CCCOC(=O)NCC(=O)O | CCCO + O=C(O)CNC(=O)O | 0.176 |
| acetyl | CCCOC(=O)NCC(C)=O | CC(=O)CNC(=O)O + CCCO | 0.178 |
| vinyl | C=CCNC(=O)OCCC | C=CCNC(=O)O + CCCO | 0.178 |
| cyclopropyl | CCCOC(=O)NCC1CC1 | CCCO + O=C(O)NCC1CC1 | 0.179 |
| amino | CCCOC(=O)NCN | CCCO + NCNC(=O)O | 0.181 |
| formyl | CCCOC(=O)NCC=O | CCCO + O=CCNC(=O)O | 0.181 |
| bromo | CCCOC(=O)NCBr | CCCO + O=C(O)NCBr | 0.184 |
| phenyl | CCCOC(=O)NCc1ccccc1 | CCCO + O=C(O)NCc1ccccc1 | 0.186 |
| methoxy | CCCOC(=O)NCOC | CCCO + COCNC(=O)O | 0.187 |
| acetamido | CCCOC(=O)NCNC(C)=O | CC(=O)NCNC(=O)O + CCCO | 0.187 |
| methylthio | CCCOC(=O)NCSC | CCCO + CSCNC(=O)O | 0.189 |
| hydroxy | CCCOC(=O)NCO | CCCO + O=C(O)NCO | 0.189 |
| benzyl | CCCOC(=O)NCCc1ccccc1 | CCCO + O=C(O)NCCc1ccccc1 | 0.190 |
| carbamoyl | CCCOC(=O)NCC(N)=O | CCCO + NC(=O)CNC(=O)O | 0.192 |
| cyano | CCCOC(=O)NCC#N | CCCO + N#CCNC(=O)O | 0.207 |
| methylsulfonyl | CCCOC(=O)NCS(C)(=O)=O | CCCO + CS(=O)(=O)CNC(=O)O | 0.210 |